# Reaction enthalpies from bond strengths (computed, isolated molecules, 298.15 K, bond dissociation enthalpies in kJ/mol, ±2 kJ/mol)

O=C(O)c1cncc(O)c1 + CCl → COC(=O)c1cncc(O)c1 + Cl; broken O-H in O=C(O)c1cncc(O)c1 462.3, C-Cl in CCl 349.7; formed O-C in COC(=O)c1cncc(O)c1 371.6, H-Cl in Cl 431.1; ΔH 812.0 - 802.7 = 9.3 kJ/mol

O=C(O)c1cncc([N+](=O)[O-])c1 + CCl → Cc1ncc(C(=O)O)cc1[N+](=O)[O-] + Cl; broken C-H in O=C(O)c1cncc([N+](=O)[O-])c1 458.8, C-Cl in CCl 349.7; formed C-C in Cc1ncc(C(=O)O)cc1[N+](=O)[O-] 423.8, H-Cl in Cl 431.1; ΔH 808.5 - 854.9 = -46.4 kJ/mol

O=Cc1cncc(O)c1 + CCl → CC(=O)c1cncc(O)c1 + Cl; broken C-H in O=Cc1cncc(O)c1 383.1, C-Cl in CCl 349.7; formed C-C in CC(=O)c1cncc(O)c1 360.3, H-Cl in Cl 431.1; ΔH 732.8 - 791.4 = -58.6 kJ/mol

O=Cc1cncc([N+](=O)[O-])c1 + C → Cc1cncc([N+](=O)[O-])c1 + C=O; broken C-C in O=Cc1cncc([N+](=O)[O-])c1 408.1, C-H in C 438.0; formed C-C in Cc1cncc([N+](=O)[O-])c1 439.7, C-H in C=O 368.5; ΔH 846.1 - 808.2 = 37.9 kJ/mol

O=[N+]([O-])c1cncc(C2CC2)c1 + F → O=[N+]([O-])c1cncc(C2CC2)c1F + [H][H]; broken C-H in O=[N+]([O-])c1cncc(C2CC2)c1 479.8, F-H in F 570.3; formed C-F in O=[N+]([O-])c1cncc(C2CC2)c1F 505.2, H-H in [H][H] 435.4; ΔH 1050.1 - 940.6 = 109.5 kJ/mol